Computed enthalpies of homolysis of ClC=CBr (isolated molecules, 298.15 K, from a machine-learned potential, ±0.4 kcal/mol):

bond	radicals formed	enthalpy of homolysis (kcal/mol)
C-Cl	[Cl] + [CH]=CBr	92.5
C-Br	[CH]=CCl + [Br]	79.7
C-H	Cl[C]=CBr + [H]	108.0
C-H	ClC=[C]Br + [H]	109.2